# Conformers (computed, isolated molecules, atoms numbered as in the SMILES, hydrogens last, ±0.1 kcal/mol)

## NC[C@@H]1C[C@H](NO)C[C@@H]1NCc1csnn1

conformer: shape | relative energy (kcal/mol)
1: H17-N1-C2-C3 63°; N1-C2-C3-C4 -63°; C4-C5-N6-O7 180°; C5-N6-O7-H26 123°; C8-C9-N10-C11 72°; hydrogen bond O7-H···N16 2.04 Å | 0.00
2: H17-N1-C2-C3 170°; N1-C2-C3-C4 173°; C4-C5-N6-O7 -173°; C5-N6-O7-H26 -131°; C8-C9-N10-C11 62° | 2.92
3: H17-N1-C2-C3 169°; N1-C2-C3-C4 -174°; C4-C5-N6-O7 -171°; C5-N6-O7-H26 -124°; C8-C9-N10-C11 168°; hydrogen bond N1-H···N10 2.29 Å | 3.19
4: H17-N1-C2-C3 -179°; N1-C2-C3-C4 -176°; C4-C5-N6-O7 -69°; C5-N6-O7-H26 127°; C8-C9-N10-C11 167°; hydrogen bond N10-H···N1 2.27 Å | 4.00
5: H17-N1-C2-C3 78°; N1-C2-C3-C4 62°; C4-C5-N6-O7 74°; C5-N6-O7-H26 -123°; C8-C9-N10-C11 160° | 4.26

## NC[C@@H]1C[C@H](NO)C[C@H]1NCc1csnn1

1: H17-N1-C2-C3 -179°; N1-C2-C3-C4 -171°; C4-C5-N6-O7 -54°; C5-N6-O7-H26 -113°; C8-C9-N10-C11 -57°; hydrogen bond N1-H···N10 2.30 Å | 0.00
2: H17-N1-C2-C3 177°; N1-C2-C3-C4 -64°; C4-C5-N6-O7 176°; C5-N6-O7-H26 117°; C8-C9-N10-C11 -91° | 0.66
3: H17-N1-C2-C3 -60°; N1-C2-C3-C4 -171°; C4-C5-N6-O7 -54°; C5-N6-O7-H26 -129°; C8-C9-N10-C11 -61°; hydrogen bond N1-H···N10 2.30 Å | 0.68
4: H17-N1-C2-C3 -175°; N1-C2-C3-C4 -65°; C4-C5-N6-O7 -54°; C5-N6-O7-H26 -115°; C8-C9-N10-C11 -59° | 0.94
5: H17-N1-C2-C3 63°; N1-C2-C3-C4 -171°; C4-C5-N6-O7 170°; C5-N6-O7-H26 126°; C8-C9-N10-C11 -167° | 1.05

## C=C(C)/C=N/OC(=O)CO

1: C1-C2-C4-N5 180°; C4-N5-O6-C7 180°; N5-O6-C7-O8 180°; O6-C7-C9-O10 -180°; C7-C9-O10-H19 0°; hydrogen bond O10-H···O8 2.04 Å | 0.00
2: C1-C2-C4-N5 180°; C4-N5-O6-C7 -178°; N5-O6-C7-O8 1°; O6-C7-C9-O10 -178°; C7-C9-O10-H19 -2°; hydrogen bond O10-H···O8 2.08 Å | 0.66
3: C1-C2-C4-N5 -180°; C4-N5-O6-C7 173°; N5-O6-C7-O8 -174°; O6-C7-C9-O10 57°; C7-C9-O10-H19 -67°; hydrogen bond O10-H···N5 2.07 Å | 2.83
4: C1-C2-C4-N5 -180°; C4-N5-O6-C7 171°; N5-O6-C7-O8 -2°; O6-C7-C9-O10 20°; C7-C9-O10-H19 -46° | 3.90

## NC(=O)[C@@H]1C[C@@H]2CC[C@@H](F)[C@@H](OC(F)(F)F)[C@H]2C1

1: H19-N1-C2-O3 179°; N1-C2-C4-C5 -139°; C9-C11-O12-C13 -121°; C11-O12-C13-F14 -60°; C5 on C6 equatorial; F10 on C9 equatorial; O12 on C11 axial; C18 on C17 equatorial | 0.00
2: H19-N1-C2-O3 -179°; N1-C2-C4-C5 -133°; C9-C11-O12-C13 -91°; C11-O12-C13-F14 89°; C5 on C6 equatorial; F10 on C9 equatorial; O12 on C11 axial; C18 on C17 equatorial | 1.80
3: H19-N1-C2-O3 -166°; N1-C2-C4-C5 90°; C9-C11-O12-C13 -120°; C11-O12-C13-F14 -60°; C5 on C6 equatorial; F10 on C9 equatorial; O12 on C11 axial; C18 on C17 equatorial | 3.14

## NC(=O)[C@@H]1C[C@@H]2CC[C@H](F)[C@H](OC(F)(F)F)[C@H]2C1

1: H19-N1-C2-O3 175°; N1-C2-C4-C5 -148°; C9-C11-O12-C13 107°; C11-O12-C13-F14 -57°; C5 on C6 equatorial; F10 on C9 axial; O12 on C11 equatorial; C18 on C17 equatorial | 0.00
2: H19-N1-C2-O3 174°; N1-C2-C4-C5 -101°; C9-C11-O12-C13 105°; C11-O12-C13-F14 62°; C5 on C6 equatorial; F10 on C9 axial; O12 on C11 equatorial; C18 on C17 equatorial | 0.32
3: H19-N1-C2-O3 -170°; N1-C2-C4-C5 83°; C9-C11-O12-C13 106°; C11-O12-C13-F14 -177°; C5 on C6 equatorial; F10 on C9 axial; O12 on C11 equatorial; C18 on C17 equatorial | 1.51

## CS(=O)(=O)[C@H]1C=C[C@@H](C)C=C1

1: C1-S2-C5-C6 -64° | 0.00
2: C1-S2-C5-C6 60° | 1.92